## Bond dissociation enthalpies (computed, gas phase, 298.15 K, machine-learned potential, ±2 kJ/mol)

### C#CC(C)CCC(C)(C)C

bond	radicals formed	bond dissociation enthalpy (kJ/mol)
C-H	[C]#CC(C)CCC(C)(C)C + hydrogen atom, [H]	556.5
C-C	[C]#C + C[CH]CCC(C)(C)C	518.9
C-H	C#CC([CH2])CCC(C)(C)C + hydrogen atom, [H]	430.9
C-H	C#CC(C)CCC([CH2])(C)C + hydrogen atom, [H]	426.4
C-H	C#CC(C)C[CH]C(C)(C)C + hydrogen atom, [H]	416.5
C-H	C#CC(C)[CH]CC(C)(C)C + hydrogen atom, [H]	416.1
C-C	C#CC([CH2])C + [CH2]C(C)(C)C	378.2
C-H	C#C[C](C)CCC(C)(C)C + hydrogen atom, [H]	364.7
C-C	C#CC(C)CC[C](C)C + methyl radical, [CH3]	362.4
C-C	C#CC(C)C[CH2] + tert-butyl radical, C[C](C)C	359.7
C-C	C#C[CH]CCC(C)(C)C + methyl radical, [CH3]	328.6
C-C	C#C[CH]C + [CH2]CC(C)(C)C	322.6

### C1=C(C2CC2)CC1c1ccncc1

bond	radicals formed	bond dissociation enthalpy (kJ/mol)
C-C	[C]1=CC(c2ccncc2)C1 + [CH]1CC1	481.4
C-H	[c]1cnccc1C1C=C(C2CC2)C1 + hydrogen atom, [H]	473.2
C-H	[C]1=C(C2CC2)CC1c1ccncc1 + hydrogen atom, [H]	469.8
C-H	[CH]1CC1C1=CC(c2ccncc2)C1 + hydrogen atom, [H]	455.3
C-H	[c]1cc(C2C=C(C3CC3)C2)ccn1 + hydrogen atom, [H]	447.8
C-H	C1=C([C]2CC2)CC1c1ccncc1 + hydrogen atom, [H]	403.9
C-C	[CH]1C=C(C2CC2)C1 + [c]1ccncc1	396.5
C-H	[CH]1C(C2CC2)=CC1c1ccncc1 + hydrogen atom, [H]	384.0
C-H	C1=C(C2CC2)C[C]1c1ccncc1 + hydrogen atom, [H]	337.3

### CS(=O)(=O)c1ccc(C(N)=O)o1

bond	radicals formed	bond dissociation enthalpy (kJ/mol)
C-H	CS(=O)(=O)c1[c]cc(C(N)=O)o1 + hydrogen atom, [H]	509.7
C-H	CS(=O)(=O)c1c[c]c(C(N)=O)o1 + hydrogen atom, [H]	509.4
N-H	CS(=O)(=O)c1ccc(C([NH])=O)o1 + hydrogen atom, [H]	479.4
C-C	CS(=O)(=O)c1cc[c]o1 + N[C]=O	458.2
C-H	[CH2]S(=O)(=O)c1ccc(C(N)=O)o1 + hydrogen atom, [H]	435.4
C-N	CS(=O)(=O)c1ccc([C]=O)o1 + amino radical, [NH2]	426.5
C-S	C[S](=O)=O + NC(=O)c1cc[c]o1	357.4
C-S	methyl radical, [CH3] + NC(=O)c1ccc([S](=O)=O)o1	306.8

### C=CC1CCN(CC)C1

bond	radicals formed	bond dissociation enthalpy (kJ/mol)
C-H	[CH]=CC1CCN(CC)C1 + hydrogen atom, [H]	465.5
C-H	C=[C]C1CCN(CC)C1 + hydrogen atom, [H]	451.8
C-H	[CH2]CN1CCC(C=C)C1 + hydrogen atom, [H]	424.6
C-C	vinyl radical, [CH]=C + CCN1C[CH]CC1	410.8
C-H	C=CC1[CH]CN(CC)C1 + hydrogen atom, [H]	408.4
C-H	C=CC1CCN([CH]C)C1 + hydrogen atom, [H]	384.1
C-H	C=CC1[CH]N(CC)CC1 + hydrogen atom, [H]	380.3
C-H	C=CC1C[CH]N(CC)C1 + hydrogen atom, [H]	379.4
C-H	C=C[C]1CCN(CC)C1 + hydrogen atom, [H]	343.1
C-C	[CH2]N1CCC(C=C)C1 + methyl radical, [CH3]	341.0
C-N	C=CC1CC[N]C1 + ethyl radical, [CH2]C	323.9